## Conformers (calculated, gas phase, atoms numbered as in the SMILES, hydrogens last, ±0.4 kJ/mol)

### c1ccc([SiH2]Cc2ccncc2)cc1

conformer: shape | ΔE (kJ/mol)
1: C3-C4-Si5-C6 93°; C4-Si5-C6-C7 60°; Si5-C6-C7-C8 87° | 0.00
2: C3-C4-Si5-C6 -91°; C4-Si5-C6-C7 57°; Si5-C6-C7-C8 92° | 0.18
3: C3-C4-Si5-C6 -88°; C4-Si5-C6-C7 59°; Si5-C6-C7-C8 -85° | 0.22
4: C3-C4-Si5-C6 88°; C4-Si5-C6-C7 -180°; Si5-C6-C7-C8 89° | 4.80

### CP(C)Cc1cccc(CCl)c1

1: C1-P2-C4-C5 51°; P2-C4-C5-C6 90°; C8-C9-C10-Cl11 -95° | 0.00
2: C1-P2-C4-C5 -70°; P2-C4-C5-C6 -76°; C8-C9-C10-Cl11 94° | 1.33
3: C1-P2-C4-C5 -171°; P2-C4-C5-C6 103°; C8-C9-C10-Cl11 88° | 1.90
4: C1-P2-C4-C5 -69°; P2-C4-C5-C6 104°; C8-C9-C10-Cl11 -85° | 2.65

### C/C=N/C(=O)C[SiH3]

1: C2-N3-C4-O5 47°; N3-C4-C6-Si7 -85° | 0.00
2: C2-N3-C4-O5 -52°; N3-C4-C6-Si7 -174° | 4.95